**Calculated enthalpies of isomers (isolated molecules, 298.15 K)**

C12H19N3O3S (±3 kJ/mol):

| isomer | enthalpy above the lowest of these (kJ/mol) |
| --- | --- |
| O[C@H](ONc1cnon1)[C@@H]1CCS[C@H]2CCCC[C@@H]12 | 319 |
| CC[C@]1(C)C[C@@]1(O[C@H](C)c1nccnn1)S(C)(=O)=O | 214 |
| O=S(=O)(Nc1cc[nH]c1)[C@]12CCCCC[C@H]1NOC2 | 186 |
| C=C[C@H](CCNc1cc[nH]c1S(N)(=O)=O)[C@@H]1C[C@@H]1O | 151 |
| CNc1c(S(N)(=O)=O)ccc2c1[C@H](NO)CCCC2 | 139 |
| CO[C@H]1CCCC[C@@H]1/C=C\n1cnc(S(C)(=O)=O)n1 | 133 |
| CCS(=O)(=O)c1c(N)nnc(C(C)=O)c1C(C)(C)C | 109 |
| CS(=O)(=O)C1(/C=N/c2nccn2CCCO)CCC1 | 100 |
| O=S(=O)(N[C@H]1NCN[C@H]2CCCC[C@H]12)c1ccco1 | 77 |
| O=C(NC1OCCO1)[C@H]1CN[C@]23CCN[C@@H]2CS[C@H]13 | 23 |
| CNCO[C@H]1CC[C@H]([C@@H](C(=O)O)n2ccc(S)c2)N1 | 13 |
| CCOc1ccc(S(=O)(=O)N[C@H]2CCCCN2)cn1 | 0 |

C8H12N2O2 (±2 kJ/mol):

| isomer | enthalpy above the lowest of these (kJ/mol) |
| --- | --- |
| c1nnoc1CC[C@H]1CCCO1 | 221 |
| NN[C@H](CO)Oc1ccccc1 | 162 |
| OC[C@H]1CN[C@@H](O)c2cc[nH]c21 | 58 |
| CC(=O)N[C@H]1CCCO[C@H]1C#N | 27 |
| COc1cc(O)c(CN)c(C)n1 | 18 |
| CC(=O)NCCc1ccc(O)[nH]1 | 0 |

C10H18Si (±0.9 kJ/mol):

| isomer | enthalpy above the lowest of these (kJ/mol) |
| --- | --- |
| C=CC/C=C\C(=C)[Si](C)(C)C | 10 |
| C=CC/C=C/C(=C)[Si](C)(C)C | 0 |

C13H12N2O2 (±1.1 kJ/mol):

| isomer | enthalpy above the lowest of these (kJ/mol) |
| --- | --- |
| N#Cc1ccc(/C=N\OC(=O)CC2CC2)cc1 | 11 |
| N#Cc1ccc(/C=N/OC(=O)CC2CC2)cc1 | 0 |

C8H10 (±0.8 kJ/mol):

| isomer | enthalpy above the lowest of these (kJ/mol) |
| --- | --- |
| C[C@@H]1[C@@H]2C=CC=C[C@H]12 | 2 |
| C[C@H]1[C@@H]2C=CC=C[C@H]12 | 0 |

C7H11BrOS (±0.8 kJ/mol):

| isomer | enthalpy above the lowest of these (kJ/mol) |
| --- | --- |
| CC#CCC[C@H](Br)[S@](C)=O | 2 |
| CC#CCC[C@H](Br)[S@@](C)=O | 0 |